Calculated forces (eV/Å, ±0.009) and positions (Å), a distorted molecule. Atoms in the order of the SMILES, hydrogens last

## CN(C)[C@H]1C=C[C@H](c2ccc(Cl)cc2)C=C1

Energy above the relaxed shape: 9.641 eV

atom	Fx (eV/Å)	Fy (eV/Å)	Fz (eV/Å)	x (Å)	y (Å)	z (Å)
C1	-4.748	-2.512	3.851	0.126	-3.248	1.537
N2	6.080	2.307	-3.773	-1.132	-3.036	0.813
C3	-5.086	-3.212	8.132	-2.225	-3.228	1.469
C4	-2.290	2.302	-4.280	-1.053	-1.672	0.341
C5	2.977	-6.490	-8.294	-0.935	-0.510	1.311
C6	4.328	6.813	-1.496	0.000	0.283	1.152
C7	1.866	6.584	7.539	0.938	0.373	-0.141
C8	11.903	-7.950	8.736	0.917	1.912	-0.806
C9	-5.041	1.024	-3.396	2.184	2.653	-0.571
C10	-0.810	1.527	-0.220	2.160	3.847	-1.220
C11	5.900	2.960	-0.355	0.833	4.209	-1.858
Cl12	-0.266	-1.695	0.912	0.873	5.828	-2.749
C13	-4.887	4.712	-2.720	-0.174	3.374	-1.952
C14	-11.519	0.231	-5.257	-0.165	2.223	-1.234
C15	13.919	9.335	-7.484	0.739	-0.611	-1.026
C16	-15.427	-18.712	1.474	-0.015	-1.450	-0.895
H17	0.856	-0.563	-1.102	0.022	-2.684	2.525
H18	0.159	0.714	0.177	0.163	-4.340	1.752
H19	3.427	1.410	-2.242	0.882	-3.035	0.935
H20	0.793	-0.879	-1.480	-2.413	-2.594	2.484
H21	-1.434	0.829	-2.182	-3.182	-3.171	1.077
H22	0.821	1.460	-0.372	-2.348	-4.318	1.866
H23	1.983	-0.487	0.797	-2.119	-1.482	-0.175
H24	-7.350	0.263	9.062	-1.508	-0.513	1.995
H25	0.923	-0.528	-1.066	-0.038	1.131	1.895
H26	-0.519	0.215	-1.691	1.904	0.275	0.482
H27	1.990	-1.612	1.493	3.033	2.407	-0.076
H28	-1.865	-0.292	-0.526	3.110	4.471	-1.147
H29	1.849	-2.052	1.412	-1.088	3.925	-2.525
H30	2.455	1.171	0.772	-1.136	1.542	-1.369
H31	-1.790	0.223	1.375	1.542	-0.649	-1.897
H32	0.805	2.905	2.206	-0.208	-2.431	-1.691